Distorted molecules, calculated positions (Å), relaxed positions (Å), forces (kJ/mol/Å, ±0.9) and work on the way back, half of force times distance (kJ/mol). Atoms in the order of the SMILES, hydrogens last

COCC(OC)(OC)[Si](C)(C)C

32
positions, relaxed positions, forces, work
C 0.978 -2.711 2.086 0.984 -2.685 1.988 -231.2 39.0 -510.0 24.8
O 0.419 -1.429 1.428 0.459 -1.474 1.497 204.4 -185.1 329.4 19.6
C -0.008 -1.619 0.166 -0.013 -1.621 0.177 -46.8 -57.2 -200.7 -0.9
C -0.540 -0.270 -0.324 -0.551 -0.281 -0.303 -22.7 -0.2 133.6 1.5
O -0.694 -0.229 -1.678 -0.688 -0.284 -1.719 -52.1 -144.2 -208.3 8.1
C -1.404 -1.382 -2.206 -1.485 -1.334 -2.251 -276.2 251.8 -254.9 23.0
O -1.791 -0.147 0.369 -1.812 -0.159 0.327 -60.0 -33.4 -0.2 0.8
C -2.587 1.002 0.090 -2.500 1.046 0.051 861.0 228.1 -218.4 46.7
Si 0.744 1.085 -0.023 0.725 1.136 0.035 -62.6 155.9 183.3 9.9
C 2.398 0.392 -0.373 2.417 0.438 -0.336 236.9 288.5 465.1 17.5
C 0.558 1.733 1.802 0.632 1.723 1.803 249.3 -195.9 -142.0 10.1
C 0.448 2.534 -1.172 0.404 2.550 -1.144 -98.0 -4.4 173.5 4.5
H 1.332 -2.463 2.990 1.316 -2.508 3.007 52.5 94.3 335.9 0.3
H 1.852 -3.007 1.502 1.834 -3.019 1.383 -20.8 -15.3 -23.5 1.7
H 0.178 -3.513 2.023 0.224 -3.472 1.988 94.8 98.2 39.9 3.5
H -0.843 -2.321 0.155 -0.808 -2.374 0.147 -15.3 -28.3 -14.3 0.5
H 0.768 -2.004 -0.568 0.801 -1.936 -0.487 -41.3 43.1 76.5 3.9
H -2.389 -1.436 -1.688 -2.418 -1.438 -1.698 77.3 -31.1 -3.2 -1.1
H -1.780 -1.056 -3.345 -1.700 -1.064 -3.280 146.1 -99.7 272.7 15.1
H -0.893 -2.326 -2.187 -0.951 -2.286 -2.240 48.1 -11.9 -5.4 -1.5
H -1.960 1.923 0.469 -2.009 1.903 0.514 -150.2 -128.3 -23.2 4.4
H -2.609 1.210 -0.966 -2.581 1.220 -1.023 -42.6 -26.5 -59.1 1.0
H -3.449 0.956 0.490 -3.493 0.937 0.477 -567.7 -62.5 285.5 11.2
H 2.432 0.039 -1.293 2.463 0.045 -1.353 27.2 -181.6 -409.1 12.1
H 3.219 1.297 -0.340 3.175 1.219 -0.248 -186.1 -210.7 8.8 12.7
H 2.683 -0.379 0.391 2.676 -0.362 0.357 -9.3 65.2 -77.4 1.9
H 0.895 0.938 2.466 0.869 0.908 2.483 -38.0 -36.4 -1.5 1.0
H -0.390 2.028 2.084 -0.359 2.096 2.060 -176.5 81.1 46.4 -0.5
H 1.333 2.449 1.976 1.345 2.534 1.965 12.4 110.6 -2.9 4.8
H 0.416 2.162 -2.163 0.360 2.187 -2.171 -2.1 18.3 -107.8 0.7
H 1.171 3.300 -0.967 1.213 3.279 -1.074 75.1 20.6 -35.2 3.2
H -0.494 3.025 -0.859 -0.530 3.070 -0.931 14.4 -42.0 -53.1 0.7

Sum of the work: 241.5 kJ/mol. Energy above the relaxed shape: 240.5 kJ/mol

CCCOC(=O)OC[SiH3]

21
positions, relaxed positions, forces, work
C -1.654 2.585 1.411 -1.703 2.551 1.439 -308.1 -246.3 44.3 12.4
C -0.438 2.110 2.125 -0.444 2.086 2.156 -5.7 52.3 135.0 1.5
C -0.190 0.690 1.957 -0.152 0.621 1.943 228.5 -320.6 36.1 15.1
O 0.050 0.484 0.571 0.095 0.432 0.537 114.5 -178.0 -260.0 11.6
C 0.387 -0.784 0.149 0.349 -0.826 0.192 -115.7 -354.2 508.4 20.6
O 0.403 -1.843 0.881 0.386 -1.773 0.932 -9.2 409.0 -140.9 10.8
O 0.603 -0.913 -1.100 0.558 -0.858 -1.128 -43.1 317.6 -192.7 12.4
C 0.814 -2.184 -1.637 0.857 -2.168 -1.645 211.1 -62.1 -24.4 4.1
Si 1.170 -1.963 -3.504 1.134 -1.989 -3.498 -97.4 -126.4 89.8 3.7
H -1.959 3.556 1.704 -1.908 3.598 1.653 22.4 124.3 -42.9 4.3
H -1.551 2.356 0.341 -1.601 2.437 0.362 -34.6 66.8 33.1 3.9
H -2.679 1.984 1.803 -2.567 1.968 1.760 267.6 95.6 -100.4 16.4
H 0.461 2.615 1.806 0.417 2.668 1.825 15.7 47.3 -8.5 0.8
H -0.544 2.243 3.202 -0.540 2.245 3.232 6.8 33.1 7.1 0.2
H -0.976 0.000 2.197 -0.995 -0.005 2.236 -74.9 5.3 54.2 1.8
H 0.739 0.263 2.503 0.725 0.294 2.499 -135.4 101.9 -54.3 2.6
H 0.000 -2.840 -1.398 0.031 -2.846 -1.426 -29.9 -38.9 14.4 -0.5
H 1.754 -2.526 -1.137 1.738 -2.567 -1.142 -80.1 -43.4 -43.3 1.6
H 2.259 -1.085 -3.675 2.269 -1.084 -3.750 109.3 69.6 -16.8 1.2
H 1.413 -3.328 -4.038 1.436 -3.329 -4.036 8.6 23.4 -0.4 0.1
H -0.004 -1.396 -4.115 -0.082 -1.459 -4.139 -50.5 23.5 -37.7 1.7

Sum of the work: 126.2 kJ/mol. Energy above the relaxed shape: 132.8 kJ/mol